# Computed geometry and vibrations (gas phase, Å, at the energy minimum)

## C=CC/C(=N\CN)OC, C6H12N2O

Vibrational wavenumbers, cm⁻¹: 40, 66, 85, 126, 155, 200, 248, 263, 311, 346, 408, 472, 504, 593, 626, 727, 834, 892, 919, 941, 948, 955, 1022, 1044, 1098, 1127, 1137, 1185, 1226, 1229, 1243, 1295, 1324, 1348, 1392, 1399, 1458, 1475, 1488, 1489, 1509, 1526, 1668, 1692, 1723, 3047, 3057, 3072, 3102, 3126, 3136, 3144, 3162, 3168, 3238, 3498, 3583
Zero-point energy: 114.5 kcal/mol
Entropy at 298.15 K (vibrations below 60 cm^-1 counted as 60): 422.5 J/(mol K)
Rotational constants (GHz): 1.896, 1.291, 0.875

21
C=CC/C(=N\CN)OC
C -0.22 2.30 1.60
O 1.81 -1.00 -0.53
C 0.69 1.45 1.14
H -2.60 -1.32 0.55
H 2.71 -2.79 -0.62
H 1.94 1.36 -0.58
H -2.29 -0.52 -1.66
C 0.91 1.15 -0.31
N -2.46 -0.33 0.39
C -1.69 -0.16 -0.83
H 1.05 -2.84 0.02
H 0.27 1.78 -0.92
H 1.32 0.91 1.84
H -1.92 0.02 1.17
C 0.65 -0.31 -0.60
H -0.87 2.85 0.93
C 1.71 -2.41 -0.72
H 1.31 -2.63 -1.71
H -0.34 2.48 2.66
N -0.44 -0.91 -0.84
H -1.54 0.92 -0.97

## Oc1cnsc1/N=C\N1CCc2ccccc21, C12H11N3OS

Vibrational wavenumbers, cm⁻¹: 21, 32, 66, 102, 124, 148, 183, 203, 228, 286, 310, 366, 420, 428, 436, 481, 532, 535, 543, 548, 564, 626, 647, 673, 715, 724, 742, 763, 801, 811, 836, 871, 884, 889, 949, 970, 993, 999, 1026, 1045, 1054, 1078, 1119, 1152, 1174, 1194, 1206, 1233, 1242, 1274, 1286, 1297, 1332, 1360, 1374, 1395, 1403, 1455, 1491, 1502, 1509, 1518, 1530, 1605, 1643, 1657, 1680, 3050, 3069, 3114, 3136, 3143, 3184, 3191, 3202, 3209, 3212, 3765
Zero-point energy: 135.2 kcal/mol
Entropy at 298.15 K (vibrations below 60 cm^-1 counted as 60): 496.6 J/(mol K)
Rotational constants (GHz): 1.144, 0.221, 0.215

28
Oc1cnsc1/N=C\N1CCc2ccccc21
C -0.96 0.91 -0.85
N -1.83 0.34 -1.62
H -0.92 -1.41 0.46
N 0.05 0.36 -0.12
H -1.03 1.98 -0.74
H 1.08 2.94 -0.64
C 2.41 1.05 2.51
C -2.83 -1.82 -2.07
H 2.74 4.00 0.86
C 2.86 2.34 2.20
C -1.74 -0.99 -2.01
H -4.06 -0.57 -1.43
C 0.98 1.15 0.57
H -3.18 -3.88 -2.79
C 1.43 2.42 0.25
O -4.07 -1.51 -1.63
H 3.60 2.81 2.83
N -1.24 -3.20 -3.06
H 2.79 0.53 3.37
C 0.76 -0.86 1.79
C 0.09 -1.01 0.41
C 1.46 0.46 1.69
S -0.41 -1.81 -2.75
H 0.02 -0.83 2.59
H 1.44 -1.69 1.99
C -2.49 -3.07 -2.66
H 0.68 -1.65 -0.25
C 2.37 3.01 1.09

## CC(=O)Oc1nccc(Cc2ccccc2)n1, C13H12N2O2

Vibrational wavenumbers, cm⁻¹: 24, 31, 40, 59, 64, 98, 105, 179, 222, 254, 276, 339, 347, 410, 451, 465, 488, 543, 568, 578, 596, 628, 673, 710, 732, 749, 770, 821, 828, 864, 876, 911, 931, 953, 993, 998, 1006, 1011, 1012, 1018, 1049, 1051, 1071, 1104, 1122, 1166, 1174, 1204, 1220, 1235, 1239, 1289, 1306, 1329, 1347, 1374, 1403, 1419, 1479, 1481, 1487, 1488, 1495, 1533, 1604, 1632, 1635, 1653, 1829, 3059, 3069, 3114, 3145, 3170, 3178, 3186, 3187, 3187, 3197, 3208, 3215
Zero-point energy: 142.9 kcal/mol
Entropy at 298.15 K (vibrations below 60 cm^-1 counted as 60): 516.9 J/(mol K)
Rotational constants (GHz): 0.818, 0.298, 0.241

29
CC(=O)Oc1nccc(Cc2ccccc2)n1
C -0.17 1.77 -0.08
H 1.14 -3.27 4.32
H 2.02 0.44 -1.40
O 0.86 -2.69 1.85
N -0.59 -3.12 0.16
C -1.12 3.45 -2.09
C -0.34 2.34 -2.41
C 0.36 -2.33 0.62
H 0.18 1.12 0.70
C 1.00 0.30 -1.77
H -1.20 3.07 1.27
H 1.14 -1.59 4.92
C 1.40 -2.24 4.09
H 1.04 0.20 -2.85
C -0.96 2.88 0.24
C -1.04 -2.78 -1.05
C -0.56 -1.69 -1.75
H -1.49 4.09 -2.88
C 0.45 -0.95 -1.15
H -0.95 -1.42 -2.72
O -0.00 -0.81 2.75
H -2.04 4.57 -0.51
H 2.47 -2.20 3.90
C -1.43 3.72 -0.77
N 0.93 -1.29 0.05
C 0.67 -1.79 2.87
H -1.82 -3.41 -1.46
C 0.15 1.50 -1.41
H -0.10 2.14 -3.45

## C=C/C=C(\C#N)C(=O)C#N, C7H4N2O

Vibrational wavenumbers, cm⁻¹: 54, 105, 114, 126, 180, 194, 272, 289, 352, 405, 455, 500, 532, 632, 686, 750, 792, 953, 957, 979, 992, 1027, 1198, 1272, 1327, 1384, 1462, 1617, 1669, 1733, 2271, 2285, 3155, 3168, 3187, 3256
Zero-point energy: 57.7 kcal/mol
Entropy at 298.15 K (vibrations below 60 cm^-1 counted as 60): 410.6 J/(mol K)
Rotational constants (GHz): 1.613, 1.105, 0.656

14
C=C/C=C(\C#N)C(=O)C#N
H -2.45 2.15 -1.66
N 1.14 -3.21 -0.94
C 1.29 -2.42 -0.12
C 0.84 0.83 1.79
H -0.27 -0.79 -0.99
C 0.67 -0.17 0.78
H -1.92 0.47 -2.23
O 2.25 -1.59 1.84
C 1.48 -1.39 0.93
C -1.84 1.27 -1.51
N 0.94 1.67 2.58
C -0.19 0.01 -0.26
H -0.93 1.98 0.26
C -1.00 1.18 -0.46

## C=C(F)CO/C=C/C1CCC1, C9H13FO

Vibrational wavenumbers, cm⁻¹: 41, 51, 71, 99, 142, 149, 216, 267, 289, 402, 419, 446, 476, 493, 574, 682, 757, 784, 819, 825, 874, 914, 921, 937, 949, 959, 965, 996, 1035, 1039, 1059, 1109, 1194, 1202, 1217, 1250, 1254, 1256, 1259, 1264, 1272, 1282, 1307, 1352, 1403, 1408, 1447, 1482, 1491, 1512, 1517, 1704, 1749, 3006, 3045, 3048, 3053, 3059, 3069, 3115, 3118, 3134, 3170, 3188, 3199, 3294
Zero-point energy: 127.3 kcal/mol
Entropy at 298.15 K (vibrations below 60 cm^-1 counted as 60): 446.3 J/(mol K)
Rotational constants (GHz): 3.414, 0.352, 0.337

24
C=C(F)CO/C=C/C1CCC1
H -2.05 -0.56 0.16
H 1.10 -1.90 -1.01
O -0.69 -2.04 0.01
H -1.67 1.76 0.21
H 0.87 2.46 -1.34
C -0.98 -0.71 0.07
C -0.59 1.73 0.11
C -0.13 0.32 0.04
H 1.09 2.39 1.34
C -0.13 -4.77 -0.19
H -1.16 -4.46 -0.11
H -0.79 2.89 -1.82
C -0.04 3.81 0.12
C 0.81 -3.84 -0.20
H 0.94 0.16 -0.04
C 0.05 2.68 1.16
H 1.24 -1.99 0.75
C 0.67 -2.36 -0.11
H 0.12 -5.81 -0.26
C -0.13 2.73 -0.97
H -0.98 4.35 0.21
H -0.46 2.79 2.12
F 2.11 -4.18 -0.30
H 0.78 4.53 0.07

## C=C(F)CO/C=C\C1CCC1, C9H13FO

Vibrational wavenumbers, cm⁻¹: 16, 34, 58, 85, 111, 186, 232, 265, 327, 387, 436, 451, 502, 540, 611, 711, 754, 761, 794, 797, 873, 888, 913, 932, 938, 950, 958, 964, 1001, 1040, 1066, 1112, 1166, 1190, 1203, 1235, 1256, 1259, 1263, 1264, 1280, 1289, 1320, 1348, 1411, 1422, 1450, 1482, 1491, 1500, 1517, 1718, 1742, 3019, 3053, 3056, 3068, 3082, 3101, 3114, 3118, 3133, 3153, 3177, 3184, 3288
Zero-point energy: 127.3 kcal/mol
Entropy at 298.15 K (vibrations below 60 cm^-1 counted as 60): 446.3 J/(mol K)
Rotational constants (GHz): 2.921, 0.430, 0.402

24
C=C(F)CO/C=C\C1CCC1
O -0.49 0.53 -1.63
C 0.35 1.23 -0.80
H -2.15 0.80 0.29
H 2.51 -2.22 -0.34
C 2.25 -1.65 0.55
H -0.92 2.24 -2.73
H 1.20 -0.47 2.66
C 1.03 0.63 0.17
H 0.43 2.29 -1.01
H 1.11 -3.29 1.46
H -1.75 0.75 -3.19
F -3.43 2.50 -2.22
H 3.09 -1.03 0.84
C -1.41 1.33 -2.34
C -2.59 1.73 -1.51
C 0.74 -1.20 2.00
C 1.67 -2.41 1.77
H -3.74 1.78 0.23
H -0.28 -1.39 2.34
H 2.36 -2.69 2.57
C 0.95 -0.81 0.52
C -2.84 1.42 -0.25
H 0.20 -1.31 -0.10
H 1.71 1.25 0.74